**Enthalpies of isomers (calculated, gas phase, 298.15 K)**

C6H9NO3 (±0.2 kcal/mol)

isomer: relative enthalpy (kcal/mol)
- COC/C=N\C(=O)CC=O: 0.0
- COC/C=N/C(=O)CC=O: 0.4

C10H14N2O3 (±0.7 kcal/mol)

- CC(=O)NC(O)(O)Cc1ccc(N)cc1: 0.0
- CCC(=O)[C@H]1CCO[C@@]1(C#N)NC(C)=O: 32.1
- CN(C)[C@H](O)Cc1ccc([N+](=O)[O-])cc1: 96.3

C5H5F3O3 (±0.2 kcal/mol)

- O=CC/C(O)=C/OC(F)(F)F: 0.0
- O=CC/C(O)=C\OC(F)(F)F: 0.8

C8H13NO (±0.2 kcal/mol)

- C=C(/C=C/C(N)=O)C(C)C: 0.0
- C=C(/C=C\C(N)=O)C(C)C: 5.0